**Computed geometry (isolated molecules, Å, at the energy minimum)**

C#CC[C@H](N=O)P(C)C, C6H10NOP

Rotational constants (GHz): 1.737, 1.070, 0.828

19
C6H10NOP
C -2.862 2.155 0.578
C -1.739 1.989 0.174
C -0.372 1.781 -0.292
C 0.330 0.680 0.499
N 1.774 0.598 0.259
O 2.140 1.132 -0.768
P -0.397 -1.017 0.152
C 0.680 -2.068 1.205
C 0.317 -1.365 -1.502
H -3.855 2.298 0.924
H -0.371 1.543 -1.355
H 0.199 2.705 -0.187
H 0.213 0.819 1.576
H 0.374 -3.105 1.064
H 0.517 -1.815 2.252
H 1.737 -1.968 0.973
H 0.017 -2.376 -1.778
H -0.106 -0.686 -2.240
H 1.404 -1.299 -1.534

N#Cc1ccc(C/C=C/B(O)O)cc1, C10H10BNO2

Rotational constants (GHz): 1.783, 0.241, 0.228

24
C10H10BNO2
N -0.855 -2.090 -5.458
C -0.511 -1.589 -4.472
C -0.086 -0.968 -3.251
C -1.025 -0.352 -2.419
C -0.608 0.247 -1.241
C 0.739 0.248 -0.875
C 1.172 0.907 0.412
C 0.475 0.323 1.604
C -0.287 1.011 2.464
B -0.981 0.334 3.681
O -0.843 -1.009 3.859
O -1.731 1.025 4.594
C 1.664 -0.374 -1.712
C 1.261 -0.980 -2.895
H -2.068 -0.349 -2.700
H -1.336 0.714 -0.591
H 2.252 0.785 0.523
H 0.970 1.979 0.364
H 0.601 -0.745 1.756
H -0.401 2.079 2.289
H -1.312 -1.314 4.638
H -1.783 1.962 4.410
H 2.710 -0.383 -1.438
H 1.981 -1.461 -3.541

C=C(COC)CO/C=C/Cc1ccccc1, C14H18O2

Rotational constants (GHz): 0.929, 0.203, 0.178

34
C14H18O2
C 4.414 -0.600 -1.414
C 3.354 -0.859 -0.650
C 3.289 -2.060 0.241
O 2.127 -2.797 -0.083
C 1.945 -3.877 0.803
C 2.155 0.033 -0.641
O 1.959 0.488 0.694
C 0.869 1.267 0.894
C -0.034 1.666 -0.006
C -1.201 2.524 0.381
C -2.536 1.857 0.140
C -3.560 2.530 -0.524
C -4.796 1.925 -0.730
C -5.023 0.633 -0.271
C -4.007 -0.049 0.391
C -2.774 0.558 0.592
H 4.461 0.290 -2.025
H 5.260 -1.274 -1.445
H 3.237 -1.740 1.288
H 4.185 -2.677 0.112
H 1.849 -3.527 1.835
H 1.032 -4.387 0.510
H 2.783 -4.579 0.747
H 2.300 0.887 -1.307
H 1.271 -0.525 -0.962
H 0.802 1.564 1.932
H 0.032 1.358 -1.041
H -1.114 2.789 1.438
H -1.179 3.462 -0.178
H -3.386 3.535 -0.885
H -5.578 2.461 -1.250
H -5.982 0.160 -0.431
H -4.174 -1.056 0.747
H -1.981 0.020 1.095